Proton affinities (computed, gas phase, 298.15 K, machine-learned potential, ±0.02 eV)

CSCC(O)CP(=O)(O)O:

ion formed: atom; proton affinity (eV)
CSCC(O)CP(O)(O)=[OH+]: O; 9.314
C[SH+]CC(O)CP(=O)(O)O: S; 9.131

CSCC(O)CS:

C[SH+]CC(O)CS: S; 8.867
CSCC([OH2+])CS: O; 8.674
CSCC(O)C[SH2+]: S; 8.419

CSCC(O)CSC:

CSCC(O)C[SH+]C: S; 8.923
CSCC([OH2+])CSC: O; 8.858

CSCC(O)C[N+](=O)[O-]:

C[SH+]CC(O)C[N+](=O)[O-]: S; 8.564
CSCC([OH2+])C[N+](=O)[O-]: O; 8.467

CSCC(O)Cc1ccccc1:

C[SH+]CC(O)Cc1ccccc1: S; 8.984
CSCC([OH2+])Cc1ccccc1: O; 8.864

N#CCC(O)CBr:

[NH+]#CCC(O)CBr: N; 8.235
N#CCC([OH2+])CBr: O; 7.753

N#CCC(O)CC(=O)O:

N#CCC(O)CC(O)=[OH+]: O; 8.539
[NH+]#CCC(O)CC(=O)O: N; 8.286
N#CCC(O)CC(=O)[OH2+]: O; 7.697

N#CCC(O)CC(F)(F)F:

[NH+]#CCC(O)CC(F)(F)F: N; 8.152
N#CCC([OH2+])CC(F)(F)F: O; 7.675